Distorted molecules, calculated positions (Å) and forces (eV/Å, ±0.009). Atoms in the order of the SMILES, hydrogens last

## CC/C(=N\O)c1ccc(Cl)cc1

Energy above the relaxed shape: 7.326 eV

Positions:
C1 -2.582 -0.195 -1.018
C2 -1.424 -0.644 -1.567
C3 -0.332 -0.897 -0.479
N4 -0.434 -2.263 0.133
O5 -1.201 -3.130 -0.511
C6 0.561 0.046 0.375
C7 1.592 -0.440 0.983
C8 2.490 0.506 1.566
C9 2.351 1.748 1.346
Cl10 3.325 2.930 2.112
C11 1.225 2.231 0.781
C12 0.501 1.243 -0.062
H13 -3.121 -1.012 -0.602
H14 -3.169 0.042 -1.889
H15 -2.644 0.755 -0.360
H16 -0.675 0.357 -2.145
H17 -1.337 -1.367 -2.316
H18 -1.017 -3.856 -0.130
H19 1.803 -1.389 1.249
H20 3.429 0.215 2.289
H21 0.959 3.288 0.360
H22 -0.480 1.827 -0.726

Forces:
C1 -5.711 3.139 1.031
C2 11.048 3.706 -0.713
C3 -1.873 -7.226 3.184
N4 2.792 6.706 -0.677
O5 -3.294 7.418 -5.545
C6 -5.304 -6.638 -5.697
C7 5.098 1.952 4.439
C8 3.364 -7.976 2.405
C9 -0.747 6.895 0.905
Cl10 0.970 0.472 0.448
C11 -3.068 1.104 -6.572
C12 -2.945 11.259 0.496
H13 -0.486 -0.537 1.047
H14 -1.000 0.526 -0.255
H15 0.694 -1.836 -0.862
H16 -2.614 -2.446 1.004
H17 -0.622 -1.315 -0.739
H18 1.868 -8.208 4.229
H19 -0.010 -3.172 0.279
H20 -2.504 0.230 -2.128
H21 1.189 -1.659 1.755
H22 3.152 -2.394 1.967

## C=CC(CC=O)CC=O

Energy above the relaxed shape: 0.165 eV

Positions:
C1 -1.216 -0.048 -2.459
C2 -1.033 0.266 -1.178
C3 0.152 -0.185 -0.372
C4 0.943 1.022 0.133
C5 2.262 0.693 0.766
O6 2.727 -0.419 0.861
C7 -0.269 -1.132 0.756
C8 -1.169 -0.569 1.816
O9 -1.560 0.573 1.877
H10 -2.082 0.296 -3.005
H11 -0.499 -0.658 -2.996
H12 -1.835 0.941 -0.611
H13 0.809 -0.760 -1.027
H14 1.162 1.698 -0.700
H15 0.359 1.611 0.843
H16 2.825 1.562 1.150
H17 -0.788 -2.000 0.337
H18 0.612 -1.534 1.264
H19 -1.472 -1.298 2.591

Forces:
C1 -0.072 0.065 0.027
C2 -1.695 1.437 1.186
C3 -0.087 0.055 0.092
C4 -0.002 0.016 -0.018
C5 0.000 0.023 -0.013
O6 0.013 -0.027 0.003
C7 0.006 -0.007 -0.015
C8 0.006 -0.024 0.012
O9 -0.006 0.019 0.030
H10 -0.004 -0.005 -0.009
H11 0.004 -0.002 0.023
H12 1.859 -1.558 -1.305
H13 -0.008 -0.001 -0.027
H14 -0.005 -0.005 0.012
H15 -0.001 -0.004 0.002
H16 -0.001 0.003 0.006
H17 0.001 0.005 0.006
H18 -0.006 0.001 -0.001
H19 -0.001 0.009 -0.010

## CC(=O)O[C@H](C#N)Cc1ccc(C(F)(F)F)cc1

Energy above the relaxed shape: 1.667 eV

Positions:
C1 -1.837 4.490 1.439
C2 -1.010 3.416 1.230
O3 -0.094 2.966 1.757
O4 -1.364 2.794 0.050
C5 -0.594 1.654 -0.364
C6 -0.842 1.478 -1.830
N7 -0.947 1.371 -2.984
C8 -1.103 0.348 0.407
C9 -0.210 -0.837 0.049
C10 -0.493 -1.746 -0.893
C11 0.284 -2.785 -1.209
C12 1.448 -2.986 -0.496
C13 2.350 -4.037 -0.798
F14 3.482 -3.582 -1.436
F15 2.835 -4.678 0.262
F16 1.893 -4.936 -1.634
C17 1.800 -2.015 0.583
C18 0.950 -0.951 0.771
H19 -1.632 5.363 0.753
H20 -1.654 4.930 2.494
H21 -2.971 4.266 1.331
H22 0.450 1.811 -0.124
H23 -1.101 0.604 1.438
H24 -2.148 0.223 0.075
H25 -1.429 -1.519 -1.505
H26 0.095 -3.467 -2.057
H27 2.705 -2.136 1.142
H28 1.231 -0.237 1.613

Forces:
C1 -4.064 5.647 2.666
C2 -0.482 -3.211 -4.881
O3 4.197 -0.937 4.079
O4 -1.052 -0.234 -1.343
C5 -1.294 -0.804 0.563
C6 0.583 0.440 0.016
N7 -0.081 -0.056 0.909
C8 -0.043 0.701 -2.461
C9 -0.636 2.265 2.062
C10 -4.397 1.678 -2.494
C11 2.076 -2.656 -1.168
C12 -0.709 3.663 2.965
C13 3.398 -1.307 -1.128
F14 -0.296 0.514 0.290
F15 -0.308 -0.146 0.680
F16 -1.075 -0.902 -0.455
C17 -0.891 -1.956 -2.682
C18 1.905 0.393 2.351
H19 -0.082 -1.188 0.431
H20 -0.397 -0.843 -1.641
H21 2.094 0.159 0.125
H22 0.255 0.040 -0.294
H23 0.218 -0.070 0.891
H24 0.428 -0.210 0.182
H25 1.256 -0.662 0.808
H26 -0.224 0.558 0.674
H27 0.253 -0.104 0.173
H28 -0.632 -0.771 -1.319

## CN(C)CCO

Energy above the relaxed shape: 3.757 eV

Positions:
C1 0.423 -0.747 -1.711
N2 -0.214 -0.180 -0.480
C3 -0.487 -1.347 0.357
C4 0.663 0.559 0.257
C5 -0.337 1.530 1.266
O6 -1.256 2.168 0.545
H7 -0.125 -1.412 -2.044
H8 1.465 -1.489 -1.621
H9 0.737 0.139 -2.366
H10 -1.121 -0.970 1.313
H11 0.308 -1.850 0.747
H12 -1.186 -1.970 -0.318
H13 1.181 1.191 -0.537
H14 1.548 0.118 1.049
H15 -0.665 0.751 1.908
H16 0.453 2.329 1.692
H17 -1.511 1.359 -0.143

Forces:
C1 7.801 5.850 2.956
N2 1.052 -4.258 -0.784
C3 -6.801 1.155 -0.126
C4 2.830 5.131 2.689
C5 6.476 0.223 -0.594
O6 -2.637 -2.466 -3.531
H7 -5.924 -5.567 -4.022
H8 -2.219 2.356 0.675
H9 -0.749 -1.620 0.588
H10 1.217 -1.112 -2.254
H11 2.533 -1.375 0.506
H12 1.046 0.297 1.658
H13 -0.149 -0.091 1.561
H14 -2.389 0.354 -2.358
H15 -0.602 0.070 1.403
H16 -2.013 -1.941 -0.280
H17 0.529 2.994 1.912

## O=[N+]([O-])c1ccc([C@H]2C=CCOO2)cc1

Energy above the relaxed shape: 11.217 eV

Positions:
O1 -2.699 1.955 3.862
N2 -2.194 0.938 3.636
O3 -2.086 -0.307 4.288
C4 -1.604 0.654 2.545
C5 -0.945 -0.317 2.098
C6 -0.339 -0.556 0.897
C7 -0.275 0.319 -0.112
C8 0.569 0.239 -1.590
C9 1.980 0.077 -1.177
C10 2.471 -1.144 -1.799
C11 1.461 -1.548 -3.157
O12 0.590 -0.996 -3.464
O13 -0.327 -0.826 -1.921
C14 -0.884 1.632 0.255
C15 -1.593 1.691 1.528
H16 -0.887 -1.160 2.757
H17 0.386 -1.318 0.730
H18 0.256 1.140 -1.991
H19 2.393 0.738 -0.668
H20 3.433 -1.248 -1.820
H21 2.293 -1.852 -4.036
H22 1.243 -2.663 -2.771
H23 -1.139 2.441 -0.509
H24 -2.026 2.754 1.682

Forces:
O1 -1.872 2.692 2.170
N2 -0.318 -7.902 5.826
O3 -1.958 4.556 1.104
C4 0.618 8.353 -9.207
C5 3.339 -8.667 0.405
C6 1.894 -0.607 -1.142
C7 -0.724 5.584 -1.094
C8 -3.631 -1.413 5.740
C9 -3.385 -10.443 -8.059
C10 -7.177 6.014 -0.541
C11 20.765 -16.331 8.154
O12 -17.928 12.710 -7.105
O13 2.474 1.446 -0.793
C14 -2.056 -1.675 0.394
C15 0.662 3.387 -2.120
H16 0.373 -0.373 0.262
H17 -0.231 -1.498 0.620
H18 -0.296 1.692 -1.298
H19 3.752 5.556 4.718
H20 5.646 -1.526 0.067
H21 -1.617 0.956 1.478
H22 0.404 0.730 -0.942
H23 0.849 -1.101 1.250
H24 0.418 -2.139 0.111

## C=C(C=O)CO/C=C\C(C)(C)C

Energy above the relaxed shape: 0.148 eV

Positions:
C1 0.951 -2.668 -0.041
C2 -0.273 -2.951 -0.497
C3 -0.572 -4.329 -0.924
O4 -1.654 -4.677 -1.342
C5 -1.395 -1.960 -0.603
O6 -1.015 -0.657 -0.209
C7 -0.313 0.036 -1.155
C8 0.283 1.203 -0.907
C9 0.314 1.948 0.410
C10 1.154 3.212 0.235
C11 -1.107 2.344 0.823
C12 0.940 1.084 1.508
H13 1.703 -3.445 0.006
H14 1.222 -1.675 0.286
H15 0.266 -5.044 -0.839
H16 -1.786 -1.957 -1.624
H17 -2.212 -2.259 0.051
H18 -0.288 -0.420 -2.138
H19 0.773 1.657 -1.758
H20 0.732 3.854 -0.539
H21 2.178 2.962 -0.049
H22 1.188 3.779 1.166
H23 -1.088 2.849 1.691
H24 -1.734 1.463 0.949
H25 -1.564 2.983 0.066
H26 1.958 0.798 1.239
H27 0.982 1.644 2.444
H28 0.355 0.182 1.676

Forces:
C1 -0.003 0.003 -0.008
C2 -0.002 -0.014 0.004
C3 0.011 -0.006 0.000
O4 -0.006 0.004 -0.006
C5 0.006 -0.008 -0.002
O6 -0.003 0.004 0.007
C7 0.023 0.035 -0.001
C8 -0.007 -0.042 0.010
C9 -0.042 -0.058 -0.075
C10 0.012 0.017 -0.012
C11 -0.116 -1.734 -3.001
C12 0.019 0.008 0.008
H13 -0.001 -0.001 0.002
H14 0.003 0.002 0.005
H15 -0.004 0.008 0.007
H16 -0.007 0.001 -0.004
H17 0.002 -0.001 -0.001
H18 -0.002 -0.001 -0.003
H19 0.016 0.009 -0.018
H20 0.003 -0.001 0.006
H21 -0.013 0.004 0.007
H22 0.002 0.000 -0.004
H23 0.098 1.851 3.179
H24 0.010 -0.028 -0.063
H25 0.013 -0.048 -0.046
H26 -0.009 0.000 0.002
H27 0.002 0.001 0.007
H28 -0.005 -0.006 -0.002